Conformers of CO[C@@H]1N[C@H]1CN (computed, gas phase, atoms numbered as in the SMILES, hydrogens last, ±0.004 eV)

| conformer | shape | ΔE (eV) |
| --- | --- | --- |
| 1 | C1-O2-C3-N4 -86°; N4-C5-C6-N7 40°; C5-C6-N7-H16 -57° | 0.000 |
| 2 | C1-O2-C3-N4 -84°; N4-C5-C6-N7 -75°; C5-C6-N7-H16 179° | 0.011 |
| 3 | C1-O2-C3-N4 -84°; N4-C5-C6-N7 -71°; C5-C6-N7-H16 -63° | 0.019 |
| 4 | C1-O2-C3-N4 161°; N4-C5-C6-N7 41°; C5-C6-N7-H16 -58° | 0.026 |
| 5 | C1-O2-C3-N4 159°; N4-C5-C6-N7 -73°; C5-C6-N7-H16 178° | 0.029 |